## Computed vibrations of COC(=O)C/C=C/CCl, C6H9ClO2 (isolated molecules, harmonic)

Harmonic vibrations (cm^-1): 28, 36, 69, 97, 150, 173, 228, 274, 285, 363, 427, 523, 584, 703, 728, 803, 906, 926, 956, 993, 1030, 1109, 1120, 1178, 1186, 1210, 1227, 1246, 1283, 1331, 1333, 1400, 1459, 1480, 1492, 1497, 1509, 1729, 1798, 3039, 3067, 3092, 3108, 3150, 3151, 3164, 3172, 3182
Zero-point energy: 3.905 eV
Entropy at 298.15 K (vibrations below 60 cm^-1 counted as 60): 429.7 J/(mol K)
Rotational constants (GHz): 6.544, 0.380, 0.368